Calculated geometry (gas phase, Å, at the energy minimum)

44
C18H20ClN3S2
C 2.318 -1.366 0.579
N -1.220 3.084 -0.296
S -2.167 1.118 1.084
H -0.160 -0.765 0.634
C 2.715 -0.816 2.903
C 1.621 -4.157 2.737
C -0.508 0.971 -1.203
C -3.896 -0.247 -0.497
N -0.507 3.055 -2.536
H 3.418 1.830 0.908
S 1.803 -2.465 -0.709
C -0.705 -1.344 -0.115
H 2.705 -1.115 3.942
H 2.718 0.206 -0.813
H 0.017 3.561 -3.234
C 3.113 0.463 2.541
H -1.694 -0.679 -1.941
H -0.595 4.745 -1.360
H 1.353 -5.130 3.067
C 3.128 0.831 1.200
H -0.363 -3.231 -1.136
H -0.800 1.161 -3.335
C -1.660 1.727 -0.560
C 2.324 -1.746 1.933
H -2.539 1.687 -1.212
H 0.043 -0.880 -2.068
C 2.730 -0.080 0.230
H -3.664 -0.618 1.511
H -0.038 -3.278 0.600
Cl 1.425 3.707 -0.689
H 0.353 1.096 -0.544
C -0.196 1.624 -2.553
H 3.406 1.170 3.303
C 1.939 -3.059 2.348
H 0.858 1.449 -2.785
H -1.957 3.691 0.025
C -2.078 -1.654 0.478
C -3.013 -0.438 0.654
H -2.596 -2.394 -0.138
C -0.417 3.681 -1.287
H -1.931 -2.101 1.462
C 0.044 -2.663 -0.296
N -4.576 -0.109 -1.423
C -0.751 -0.522 -1.408
SMILES: C#Cc1ccccc1SC[C@H]1C[C@H]2CN[C@H](Cl)N[C@@H]2S[C@@H](C#N)C1

28
C8H14O4S2
H -0.939 2.651 1.840
H 0.318 2.113 3.915
C 0.022 -2.115 0.105
C 0.050 -0.191 -3.530
H 0.922 -1.627 0.447
O -2.393 0.567 1.014
H -0.191 -3.080 0.536
S 0.935 -1.100 -2.314
C 0.315 0.358 2.496
H 1.805 1.893 2.974
O 1.648 -2.158 -2.965
H -0.657 0.069 2.890
S -1.256 0.501 0.139
C 0.724 1.772 2.968
H -2.123 -1.645 -0.141
C -0.312 -1.885 -1.343
H 0.629 3.135 1.151
H -0.797 -2.677 -1.895
H 1.028 -0.452 2.634
H 1.047 0.788 0.435
H -0.544 0.569 -3.032
H 0.809 0.252 -4.173
C 0.096 2.354 1.681
C -1.131 -1.231 -0.262
O -1.264 1.272 -1.074
C 0.179 0.933 1.072
H -0.563 -0.886 -4.099
O 1.644 -0.181 -1.468
SMILES: CS(=O)(=O)[C@H]1C[C@H]1S(=O)(=O)C1CCC1